Bonds broken and formed, calculated (gas phase, 298.15 K, bond dissociation enthalpies in kJ/mol, machine-learned potential, ±2 kJ/mol)

COCC(OC(C)=O)C(F)(F)F + [H][H] (hydrogen) -> COCC(O)C(F)(F)F + CC=O (acetaldehyde): ΔH 27 kJ/mol
  broken: O-C in COCC(OC(C)=O)C(F)(F)F 418, H-H in [H][H] (hydrogen) 435
  formed: O-H in COCC(O)C(F)(F)F 453, C-H in CC=O (acetaldehyde) 373